Computed conformers (gas phase, atoms numbered as in the SMILES, hydrogens last, machine-learned potential, ±0.1 kcal/mol)

**C=CO[C@@H](Br)/C=C/C=O**

conformer: shape, ΔE (kcal/mol)
1: C1-C2-O3-C4 -6°; C2-O3-C4-Br5 77°; O3-C4-C6-C7 0°; C6-C7-C8-O9 -179°, 0.00
2: C1-C2-O3-C4 167°; C2-O3-C4-Br5 72°; O3-C4-C6-C7 -2°; C6-C7-C8-O9 -179°, 0.87
3: C1-C2-O3-C4 -171°; C2-O3-C4-Br5 72°; O3-C4-C6-C7 134°; C6-C7-C8-O9 179°, 1.16
4: C1-C2-O3-C4 -172°; C2-O3-C4-Br5 -61°; O3-C4-C6-C7 6°; C6-C7-C8-O9 -180°, 2.08
5: C1-C2-O3-C4 -152°; C2-O3-C4-Br5 -65°; O3-C4-C6-C7 125°; C6-C7-C8-O9 179°, 2.62

**C=CO[C@@H](Br)/C=C\C=O**

1: C1-C2-O3-C4 -5°; C2-O3-C4-Br5 79°; O3-C4-C6-C7 146°; C6-C7-C8-O9 7°, 0.00
2: C1-C2-O3-C4 -171°; C2-O3-C4-Br5 74°; O3-C4-C6-C7 146°; C6-C7-C8-O9 5°, 0.75
3: C1-C2-O3-C4 -173°; C2-O3-C4-Br5 71°; O3-C4-C6-C7 142°; C6-C7-C8-O9 -180°, 1.29
4: C1-C2-O3-C4 -6°; C2-O3-C4-Br5 77°; O3-C4-C6-C7 -14°; C6-C7-C8-O9 179°, 1.55
5: C1-C2-O3-C4 173°; C2-O3-C4-Br5 72°; O3-C4-C6-C7 -13°; C6-C7-C8-O9 176°, 2.20

**C[C@@]12CCCCC[C@@H]1[C@@H](C#N)C2**

1: differs in other angles, 0.00
2: differs in other angles, 0.83
3: differs in other angles, 1.78
4: differs in other angles, 1.96
5: differs in other angles, 5.19

**C[C@@]12CCCCC[C@@H]1[C@H](C#N)C2**

1: differs in other angles, 0.00
2: differs in other angles, 2.07
3: differs in other angles, 2.80
4: differs in other angles, 4.96

**CN[C@@H]1C[C@@H](C#N)CS[C@H](/N=N/[C@@]2(C#N)CC[C@H]2C(N)=O)C1**

1: C1-N2-C3-C4 -87°; S9-C10-N11-N12 125°; N11-N12-C13-C14 -2°; C17-C18-C19-N20 155°; C18-C19-N20-H39 -17°; hydrogen bond N20-H···N2 2.12 Å, 0.00
2: C1-N2-C3-C4 -70°; S9-C10-N11-N12 120°; N11-N12-C13-C14 33°; C17-C18-C19-N20 -175°; C18-C19-N20-H39 -13°, 4.21
3: C1-N2-C3-C4 -70°; S9-C10-N11-N12 125°; N11-N12-C13-C14 2°; C17-C18-C19-N20 166°; C18-C19-N20-H39 2°, 4.36
4: C1-N2-C3-C4 -78°; S9-C10-N11-N12 -109°; N11-N12-C13-C14 86°; C17-C18-C19-N20 -136°; C18-C19-N20-H39 -168°, 4.42
5: C1-N2-C3-C4 -154°; S9-C10-N11-N12 138°; N11-N12-C13-C14 105°; C17-C18-C19-N20 -132°; C18-C19-N20-H39 -19°, 4.94

**C#CC[C@@H](CC(F)F)c1cccc(CO)c1**

1: C2-C3-C4-C5 61°; C3-C4-C5-C6 -178°; C4-C5-C6-F7 62°; C3-C4-C9-C10 116°; C12-C13-C14-O15 141°, 0.00
2: C2-C3-C4-C5 175°; C3-C4-C5-C6 -176°; C4-C5-C6-F7 -180°; C3-C4-C9-C10 118°; C12-C13-C14-O15 138°, 0.34
3: C2-C3-C4-C5 -59°; C3-C4-C5-C6 -174°; C4-C5-C6-F7 179°; C3-C4-C9-C10 102°; C12-C13-C14-O15 -55°, 0.36
4: C2-C3-C4-C5 -58°; C3-C4-C5-C6 -175°; C4-C5-C6-F7 60°; C3-C4-C9-C10 -77°; C12-C13-C14-O15 -52°, 0.54
5: C2-C3-C4-C5 -51°; C3-C4-C5-C6 -55°; C4-C5-C6-F7 -56°; C3-C4-C9-C10 -75°; C12-C13-C14-O15 -44°, 1.20